Enthalpies of isomers, calculated (gas phase, 298.15 K)

C4H6F3NO (±0.19 kcal/mol)

isomer: enthalpy above the lowest of these (kcal/mol)
C/C=N\COC(F)(F)F: 5.1
C/C=N/COC(F)(F)F: 0.0

C12H15NO2 (±0.7 kcal/mol)

COc1ccc(C/C(=N\O)C2CC2)cc1: 48.9
C=C(C)C/C(=N\O)c1ccc(OC)cc1: 38.8
C=C(C)/C(Cc1ccc(OC)cc1)=N/O: 38.3
CC(=O)CC/C(Cc1ccccc1)=N/O: 15.0
CC(=O)C/C(Cc1ccc(C)cc1)=N\O: 14.3
COc1ccc(CC(=N)CC(C)=O)cc1: 0.0

C12H10ClF3 (±0.3 kcal/mol)

FC(F)(F)/C=C\[C@@H]1C[C@@H]1c1ccc(Cl)cc1: 1.8
FC(F)(F)/C=C\[C@@H]1C[C@H]1c1ccc(Cl)cc1: 1.3
FC(F)(F)/C=C/[C@@H]1C[C@H]1c1ccc(Cl)cc1: 0.4
FC(F)(F)/C=C/[C@@H]1C[C@@H]1c1ccc(Cl)cc1: 0.0

C8H12N2O2S (±0.6 kcal/mol)

CNS(=O)(=O)c1cccc(CN)c1: 5.3
CS(=O)(=O)CNc1cccc(N)c1: 0.7
Cc1cccc(S(=O)(=O)NCN)c1: 0.0

C15H18F2O (±0.3 kcal/mol)

C=C[C@@H](C[C@H](C=C)C(F)F)c1ccc(OC)cc1: 0.8
C=C[C@H](C[C@H](C=C)C(F)F)c1ccc(OC)cc1: 0.0

C6H7BrS (±0.4 kcal/mol)

S/C=C/C=C/C=C\Br: 27.1
S[C@H]1C=C[C@@H](Br)C=C1: 11.7
CCc1ccc(Br)s1: 0.0

C8H11N3O (±0.5 kcal/mol)

ON[C@@H]1CCc2cncnc2C1: 46.0
CC(=O)Nc1cc(C2CC2)n[nH]1: 31.3
CC(=O)CN(C)c1cnccn1: 27.4
CC(=O)c1ccnc(N(C)C)n1: 16.3
CN(C)c1cccnc1C(N)=O: 14.5
CN(C)c1cncc(C(N)=O)c1: 13.8
CC(=O)Nc1ccnc(CN)c1: 4.7
CC(C)c1ncc(C(N)=O)cn1: 0.0

C9H13NO (±0.5 kcal/mol)

C#CCN(C)C(=O)CC1CC1: 60.7
CC#C/C(CCC(C)=O)=N\C: 44.2
C=C[C@@H](CC#N)C[C@@H](O)C=C: 33.7
C=C(C)C[C@@H](N)c1ccco1: 26.1
OCCCCc1ccncc1: 6.2
CCCc1ncccc1CO: 4.1
COc1ccc(C(C)C)cn1: 2.7
NC[C@@H](O)Cc1ccccc1: 0.0